Calculated electron affinities of radicals (isolated molecules, 298.15 K, machine-learned potential, ±2 kJ/mol):

radical: anion | electron affinity (kJ/mol)
- C=CC[N]S(=O)(=O)CO: C=CC[N-]S(=O)(=O)CO | 322
- C=CCNS(=O)(=O)[CH]O: C=CCNS(=O)(=O)[CH-]O | 159
- C=CCNS(=O)(=O)C[O]: C=CCNS(=O)(=O)C[O-] | 322